**Dissociation curves (computed, isolated molecules, molecules kept rigid in the shapes that they have in contact, zero with the same shapes far apart, ±0.1 kcal/mol)**

chloride, [Cl-] and hydrazine, NN, Cl···H

| distance (Å) | interaction energy (kcal/mol) |
| --- | --- |
| 2.05 | -13.4 |
| 2.25 | -16.6 |
| 2.45 | -17.4 |
| 2.65 | -16.9 |
| 2.85 | -15.8 |
| 3.15 | -13.8 |
| 3.45 | -11.8 |
| 3.95 | -9.1 |
| 4.45 | -7.0 |
| 5.45 | -4.5 |
| 6.45 | -3.1 |
| 8.45 | -1.7 |

ethanol, CCO and furan, c1ccoc1, H···C

| distance (Å) | interaction energy (kcal/mol) |
| --- | --- |
| 2.01 | -1.7 |
| 2.21 | -3.7 |
| 2.41 | -4.1 |
| 2.61 | -3.9 |
| 2.81 | -3.4 |
| 3.11 | -2.6 |
| 3.41 | -1.9 |
| 3.91 | -1.1 |
| 4.41 | -0.7 |
| 5.41 | -0.3 |
| 6.41 | -0.2 |
| 8.41 | -0.1 |

C[C@@H](N)C(=O)O and water, O, H···O

| distance (Å) | interaction energy (kcal/mol) |
| --- | --- |
| 1.39 | -3.6 |
| 1.59 | -9.7 |
| 1.79 | -11.0 |
| 1.99 | -10.3 |
| 2.19 | -9.0 |
| 2.49 | -6.8 |
| 2.79 | -4.9 |
| 3.29 | -2.9 |
| 3.79 | -1.7 |
| 4.79 | -0.7 |
| 5.79 | -0.3 |
| 7.79 | -0.1 |